Bonds broken and formed, computed (gas phase, 298.15 K, bond dissociation enthalpies in kcal/mol, ±0.4 kcal/mol)

ON=CC1CO1 + BrBr (bromine) → BrC1CO1 (bromooxirane) + ON=CBr; broken C-C in ON=CC1CO1 102.6, Br-Br in BrBr (bromine) 46.0; formed C-Br in BrC1CO1 (bromooxirane) 74.2, C-Br in ON=CBr 75.2; ΔH 148.6 - 149.4 = -0.8 kcal/mol

ON=CCCl + OO (hydrogen peroxide) → ON=C(O)CCl + O (water); broken C-H in ON=CCCl 106.7, O-O in OO (hydrogen peroxide) 50.1; formed C-O in ON=C(O)CCl 113.4, H-O in O (water) 118.6; ΔH 156.8 - 232.0 = -75.2 kcal/mol

ON=COC(F)(F)F + C (methane) → CC=NO + OC(F)(F)F; broken C-O in ON=COC(F)(F)F 103.8, C-H in C (methane) 104.7; formed C-C in CC=NO 98.0, O-H in OC(F)(F)F 119.5; ΔH 208.5 - 217.5 = -9.0 kcal/mol

ON=Cc1ccco1 + Cl (hydrogen chloride) → ON=CCl + c1ccoc1 (furan); broken C-C in ON=Cc1ccco1 120.7, Cl-H in Cl (hydrogen chloride) 103.0; formed C-Cl in ON=CCl 89.8, C-H in c1ccoc1 (furan) 119.9; ΔH 223.7 - 209.7 = 14.0 kcal/mol

CC(=O)NC=O + [H][H] (hydrogen) → C=O (formaldehyde) + CC(N)=O (acetamide); broken C-N in CC(=O)NC=O 101.2, H-H in [H][H] (hydrogen) 104.1; formed C-H in C=O (formaldehyde) 88.1, N-H in CC(N)=O (acetamide) 111.6; ΔH 205.3 - 199.7 = 5.6 kcal/mol

COC=O (methyl formate) + Cl (hydrogen chloride) → O=COCl + C (methane); broken O-C in COC=O (methyl formate) 90.2, Cl-H in Cl (hydrogen chloride) 103.0; formed O-Cl in O=COCl 49.5, C-H in C (methane) 104.7; ΔH 193.2 - 154.2 = 39.0 kcal/mol